**Computed bond dissociation enthalpies of Nc1ccc(CC(=O)OCB(O)O)cc1 (isolated molecules, 298.15 K, from a machine-learned potential, ±0.6 kcal/mol)**

bond: radicals formed, bond dissociation enthalpy (kcal/mol)
C-C: [CH2]c1ccc(N)cc1 + O=[C]OCB(O)O, 82.1
C-H: Nc1ccc([CH]C(=O)OCB(O)O)cc1 + [H], 83.6
C-O: Nc1ccc(CC([O])=O)cc1 + [CH2]B(O)O, 84.7
N-H: [NH]c1ccc(CC(=O)OCB(O)O)cc1 + [H], 91.8
C-H: Nc1ccc(CC(=O)O[CH]B(O)O)cc1 + [H], 92.6
C-O: Nc1ccc(C[C]=O)cc1 + [O]CB(O)O, 98.2
C-C: Nc1cc[c]cc1 + [CH2]C(=O)OCB(O)O, 100.4
C-B: [CH2]OC(=O)Cc1ccc(N)cc1 + O[B]O, 103.8
C-N: [NH2] + O=C(Cc1cc[c]cc1)OCB(O)O, 104.9
C-H: Nc1c[c]c(CC(=O)OCB(O)O)cc1 + [H], 113.2
C-H: Nc1[c]cc(CC(=O)OCB(O)O)cc1 + [H], 113.4
O-H: Nc1ccc(CC(=O)OCB([O])O)cc1 + [H], 116.1
B-O: Nc1ccc(CC(=O)OC[B]O)cc1 + [OH], 150.0